Bond dissociation enthalpies (calculated, gas phase, 298.15 K, ±1.9 kJ/mol)

CC(CCO)C1CC1:

| bond | radicals formed | bond dissociation enthalpy (kJ/mol) |
| --- | --- | --- |
| C-H | CC(CCO)C1[CH]C1 + [H] | 451.0 |
| C-H | CC(CCO)[C]1CC1 + [H] | 445.1 |
| O-H | CC(CC[O])C1CC1 + [H] | 437.4 |
| C-H | [CH2]C(CCO)C1CC1 + [H] | 425.3 |
| C-H | CC([CH]CO)C1CC1 + [H] | 415.3 |
| C-C | C[CH]CCO + [CH]1CC1 | 406.8 |
| C-H | C[C](CCO)C1CC1 + [H] | 399.7 |
| C-H | CC(C[CH]O)C1CC1 + [H] | 396.8 |
| C-O | [CH2]CC(C)C1CC1 + [OH] | 393.5 |
| C-C | [CH3] + OCC[CH]C1CC1 | 364.2 |
| C-C | C[CH]C1CC1 + [CH2]CO | 362.4 |
| C-C | [CH2]C(C)C1CC1 + [CH2]O | 362.1 |

CC(CCO)N(C)C:

| bond | radicals formed | bond dissociation enthalpy (kJ/mol) |
| --- | --- | --- |
| O-H | CC(CC[O])N(C)C + [H] | 449.0 |
| C-H | [CH2]C(CCO)N(C)C + [H] | 426.6 |
| C-H | CC([CH]CO)N(C)C + [H] | 419.9 |
| C-O | [CH2]CC(C)N(C)C + [OH] | 407.8 |
| C-H | [CH2]N(C)C(C)CCO + [H] | 390.7 |
| C-H | CC(C[CH]O)N(C)C + [H] | 388.5 |
| C-H | C[C](CCO)N(C)C + [H] | 388.4 |
| C-C | [CH2]C(C)N(C)C + [CH2]O | 375.4 |
| C-C | C[CH]N(C)C + [CH2]CO | 351.5 |
| C-C | [CH3] + CN(C)[CH]CCO | 343.1 |
| C-N | C[CH]CCO + C[N]C | 336.8 |
| C-N | C[N]C(C)CCO + [CH3] | 326.9 |